Calculated bond dissociation enthalpy by substituent (isolated molecules, 298.15 K, ±0.5 kcal/mol)

{"substituent": "H", "molecule": "SCNc1ccccc1", "product": "[CH2]S + [NH]c1ccccc1", "bond_dissociation_enthalpy_kcal_per_mol": 68.1}
{"substituent": "cyclopropyl", "molecule": "SCNc1cccc(C2CC2)c1", "product": "[CH2]S + [NH]c1cccc(C2CC2)c1", "bond_dissociation_enthalpy_kcal_per_mol": 67.2}
{"substituent": "formyl", "molecule": "O=Cc1cccc(NCS)c1", "product": "[NH]c1cccc(C=O)c1 + [CH2]S", "bond_dissociation_enthalpy_kcal_per_mol": 69.4}
{"substituent": "hydroxymethyl", "molecule": "OCc1cccc(NCS)c1", "product": "[NH]c1cccc(CO)c1 + [CH2]S", "bond_dissociation_enthalpy_kcal_per_mol": 68.2}
{"substituent": "aminomethyl", "molecule": "NCc1cccc(NCS)c1", "product": "[NH]c1cccc(CN)c1 + [CH2]S", "bond_dissociation_enthalpy_kcal_per_mol": 68.3}
{"substituent": "nitro", "molecule": "O=[N+]([O-])c1cccc(NCS)c1", "product": "[NH]c1cccc([N+](=O)[O-])c1 + [CH2]S", "bond_dissociation_enthalpy_kcal_per_mol": 70.0}
{"substituent": "chloro", "molecule": "SCNc1cccc(Cl)c1", "product": "[CH2]S + [NH]c1cccc(Cl)c1", "bond_dissociation_enthalpy_kcal_per_mol": 68.9}
{"substituent": "methylthio", "molecule": "CSc1cccc(NCS)c1", "product": "CSc1cccc([NH])c1 + [CH2]S", "bond_dissociation_enthalpy_kcal_per_mol": 68.1}
{"substituent": "methoxycarbonyl", "molecule": "COC(=O)c1cccc(NCS)c1", "product": "COC(=O)c1cccc([NH])c1 + [CH2]S", "bond_dissociation_enthalpy_kcal_per_mol": 69.2}
{"substituent": "trifluoromethyl", "molecule": "FC(F)(F)c1cccc(NCS)c1", "product": "[NH]c1cccc(C(F)(F)F)c1 + [CH2]S", "bond_dissociation_enthalpy_kcal_per_mol": 69.4}
{"substituent": "methylsulfonyl", "molecule": "CS(=O)(=O)c1cccc(NCS)c1", "product": "CS(=O)(=O)c1cccc([NH])c1 + [CH2]S", "bond_dissociation_enthalpy_kcal_per_mol": 70.0}
{"substituent": "carbamoyl", "molecule": "NC(=O)c1cccc(NCS)c1", "product": "[NH]c1cccc(C(N)=O)c1 + [CH2]S", "bond_dissociation_enthalpy_kcal_per_mol": 68.9}
{"substituent": "ethyl", "molecule": "CCc1cccc(NCS)c1", "product": "CCc1cccc([NH])c1 + [CH2]S", "bond_dissociation_enthalpy_kcal_per_mol": 68.2}
{"substituent": "amino", "molecule": "Nc1cccc(NCS)c1", "product": "[NH]c1cccc(N)c1 + [CH2]S", "bond_dissociation_enthalpy_kcal_per_mol": 68.2}
{"substituent": "bromo", "molecule": "SCNc1cccc(Br)c1", "product": "[CH2]S + [NH]c1cccc(Br)c1", "bond_dissociation_enthalpy_kcal_per_mol": 69.0}
{"substituent": "acetamido", "molecule": "CC(=O)Nc1cccc(NCS)c1", "product": "CC(=O)Nc1cccc([NH])c1 + [CH2]S", "bond_dissociation_enthalpy_kcal_per_mol": 68.8}
{"substituent": "methyl", "molecule": "Cc1cccc(NCS)c1", "product": "Cc1cccc([NH])c1 + [CH2]S", "bond_dissociation_enthalpy_kcal_per_mol": 67.9}
{"substituent": "mercapto", "molecule": "SCNc1cccc(S)c1", "product": "[CH2]S + [NH]c1cccc(S)c1", "bond_dissociation_enthalpy_kcal_per_mol": 68.6}
{"substituent": "vinyl", "molecule": "C=Cc1cccc(NCS)c1", "product": "C=Cc1cccc([NH])c1 + [CH2]S", "bond_dissociation_enthalpy_kcal_per_mol": 68.4}
{"substituent": "ethynyl", "molecule": "C#Cc1cccc(NCS)c1", "product": "C#Cc1cccc([NH])c1 + [CH2]S", "bond_dissociation_enthalpy_kcal_per_mol": 68.8}

{"substituent": "trifluoromethyl", "molecule": "CC(C)c1cccc(CC(F)(F)F)c1", "product": "CC(C)c1cc[c]c(CC(F)(F)F)c1 + [H]", "bond_dissociation_enthalpy_kcal_per_mol": 113.3}
{"substituent": "mercapto", "molecule": "CC(C)c1cccc(CS)c1", "product": "CC(C)c1cc[c]c(CS)c1 + [H]", "bond_dissociation_enthalpy_kcal_per_mol": 113.0}
{"substituent": "H", "molecule": "Cc1cccc(C(C)C)c1", "product": "Cc1[c]ccc(C(C)C)c1 + [H]", "bond_dissociation_enthalpy_kcal_per_mol": 112.7}
{"substituent": "benzyl", "molecule": "CC(C)c1cccc(CCc2ccccc2)c1", "product": "CC(C)c1cc[c]c(CCc2ccccc2)c1 + [H]", "bond_dissociation_enthalpy_kcal_per_mol": 112.6}
{"substituent": "aminomethyl", "molecule": "CC(C)c1cccc(CCN)c1", "product": "CC(C)c1cc[c]c(CCN)c1 + [H]", "bond_dissociation_enthalpy_kcal_per_mol": 112.7}
{"substituent": "methoxymethyl", "molecule": "COCCc1cccc(C(C)C)c1", "product": "COCCc1[c]ccc(C(C)C)c1 + [H]", "bond_dissociation_enthalpy_kcal_per_mol": 112.9}
{"substituent": "propargyl", "molecule": "C#CCCc1cccc(C(C)C)c1", "product": "C#CCCc1[c]ccc(C(C)C)c1 + [H]", "bond_dissociation_enthalpy_kcal_per_mol": 112.6}
{"substituent": "2-hydroxyethyl", "molecule": "CC(C)c1cccc(CCCO)c1", "product": "CC(C)c1cc[c]c(CCCO)c1 + [H]", "bond_dissociation_enthalpy_kcal_per_mol": 112.6}
{"substituent": "chloro", "molecule": "CC(C)c1cccc(CCl)c1", "product": "CC(C)c1cc[c]c(CCl)c1 + [H]", "bond_dissociation_enthalpy_kcal_per_mol": 113.4}

{"substituent": "H", "molecule": "OCCCF", "product": "OCC[CH]F + [H]", "bond_dissociation_enthalpy_kcal_per_mol": 100.0}
{"substituent": "fluoro", "molecule": "OCCC(F)F", "product": "OCC[C](F)F + [H]", "bond_dissociation_enthalpy_kcal_per_mol": 101.9}
{"substituent": "acetoxy", "molecule": "CC(=O)OC(F)CCO", "product": "CC(=O)O[C](F)CCO + [H]", "bond_dissociation_enthalpy_kcal_per_mol": 102.0}
{"substituent": "methyl", "molecule": "CC(F)CCO", "product": "C[C](F)CCO + [H]", "bond_dissociation_enthalpy_kcal_per_mol": 98.6}
{"substituent": "4-chlorophenyl", "molecule": "OCCC(F)c1ccc(Cl)cc1", "product": "OCC[C](F)c1ccc(Cl)cc1 + [H]", "bond_dissociation_enthalpy_kcal_per_mol": 86.7}
{"substituent": "4-methoxyphenyl", "molecule": "COc1ccc(C(F)CCO)cc1", "product": "COc1ccc([C](F)CCO)cc1 + [H]", "bond_dissociation_enthalpy_kcal_per_mol": 87.0}
{"substituent": "chloromethyl", "molecule": "OCCC(F)CCl", "product": "OCC[C](F)CCl + [H]", "bond_dissociation_enthalpy_kcal_per_mol": 97.2}
{"substituent": "acetamido", "molecule": "CC(=O)NC(F)CCO", "product": "CC(=O)N[C](F)CCO + [H]", "bond_dissociation_enthalpy_kcal_per_mol": 99.3}